Enthalpies of homolysis, computed (isolated molecules, 298.15 K, some bonds left out, ±2 kJ/mol)

**CC(=O)OC1CC(O)C(=O)O1**

bond: radicals formed; enthalpy of homolysis (kJ/mol)
- O-H: CC(=O)OC1CC([O])C(=O)O1 + hydrogen atom ([H]); 457
- C-H: CC(=O)O[C]1CC(O)C(=O)O1 + hydrogen atom ([H]); 424
- C-H: CC(=O)OC1[CH]C(O)C(=O)O1 + hydrogen atom ([H]); 422
- C-H: [CH2]C(=O)OC1CC(O)C(=O)O1 + hydrogen atom ([H]); 413
- C-O: acetyl radical (C[C]=O) + [O]C1CC(O)C(=O)O1; 409
- C-C: methyl radical ([CH3]) + O=[C]OC1CC(O)C(=O)O1; 397
- C-O: CC([O])=O + O=C1O[CH]CC1O; 383
- C-O: CC(=O)OC1C[CH]C(=O)O1 + hydroxyl radical ([OH]); 376
- C-H: CC(=O)OC1C[C](O)C(=O)O1 + hydrogen atom ([H]); 356

**N#CCC(C#N)CC(F)(F)F**

- C-F: N#CCC(C#N)C[C](F)F + fluorine atom ([F]); 529
- C-C: [C]#N + [CH2]C(C#N)CC(F)(F)F; 498
- C-C: N#CC[CH]CC(F)(F)F + [C]#N; 480
- C-H: N#CCC(C#N)[CH]C(F)(F)F + hydrogen atom ([H]); 434
- C-C: [CH2]C(C#N)CC#N + F[C](F)F; 413
- C-H: N#C[CH]C(C#N)CC(F)(F)F + hydrogen atom ([H]); 398
- C-H: N#CC[C](C#N)CC(F)(F)F + hydrogen atom ([H]); 381
- C-C: N#C[CH]CC#N + [CH2]C(F)(F)F; 347
- C-C: [CH2]C#N + N#C[CH]CC(F)(F)F; 300

**CC(C)C(NC(=O)c1ccccc1)S(C)(=O)=O**

- C-H: CC(C)C(NC(=O)c1cc[c]cc1)S(C)(=O)=O + hydrogen atom ([H]); 473
- C-H: CC(C)C(NC(=O)c1c[c]ccc1)S(C)(=O)=O + hydrogen atom ([H]); 473
- C-H: CC(C)C(NC(=O)c1[c]cccc1)S(C)(=O)=O + hydrogen atom ([H]); 465
- N-H: CC(C)C([N]C(=O)c1ccccc1)S(C)(=O)=O + hydrogen atom ([H]); 453
- C-H: [CH2]S(=O)(=O)C(NC(=O)c1ccccc1)C(C)C + hydrogen atom ([H]); 437
- C-C: CC(C)C(N[C]=O)S(C)(=O)=O + phenyl radical ([c]1ccccc1); 432
- C-H: [CH2]C(C)C(NC(=O)c1ccccc1)S(C)(=O)=O + hydrogen atom ([H]); 424
- C-N: CC(C)C([NH])S(C)(=O)=O + O=[C]c1ccccc1; 414
- C-N: CC(C)[CH]S(C)(=O)=O + [NH]C(=O)c1ccccc1; 406
- C-H: C[C](C)C(NC(=O)c1ccccc1)S(C)(=O)=O + hydrogen atom ([H]); 402
- C-H: CC(C)[C](NC(=O)c1ccccc1)S(C)(=O)=O + hydrogen atom ([H]); 395
- C-C: methyl radical ([CH3]) + C[CH]C(NC(=O)c1ccccc1)S(C)(=O)=O; 369
- C-C: isopropyl radical (C[CH]C) + CS(=O)(=O)[CH]NC(=O)c1ccccc1; 344
- C-S: CC(C)C(NC(=O)c1ccccc1)[S](=O)=O + methyl radical ([CH3]); 298
- C-S: CC(C)[CH]NC(=O)c1ccccc1 + C[S](=O)=O; 280

**C#Cc1cc(C#C)[nH]n1**

- C-C: C#Cc1c[c][nH]n1 + [C]#C; 611
- C-C: [C]#C + C#Cc1c[c]n[nH]1; 600
- C-H: [C]#Cc1cc(C#C)[nH]n1 + hydrogen atom ([H]); 550
- C-H: [C]#Cc1cc(C#C)n[nH]1 + hydrogen atom ([H]); 540
- C-H: C#Cc1[c]c(C#C)[nH]n1 + hydrogen atom ([H]); 511
- N-H: C#CC1=CC(C#C)=N[N]1 + hydrogen atom ([H]); 425

**O=Cc1cccc2cc(S)[nH]c12**

- C-H: O=Cc1cccc2[c]c(S)[nH]c12 + hydrogen atom ([H]); 505
- C-H: O=Cc1[c]ccc2cc(S)[nH]c12 + hydrogen atom ([H]); 476
- C-H: O=Cc1c[c]cc2cc(S)[nH]c12 + hydrogen atom ([H]); 475
- C-H: O=Cc1cc[c]c2cc(S)[nH]c12 + hydrogen atom ([H]); 473
- C-S: O=Cc1cccc2c[c][nH]c12 + sulfanyl radical ([SH]); 395
- N-H: O=Cc1cccc2c1[N]C(S)=C2 + hydrogen atom ([H]); 394
- S-H: O=Cc1cccc2cc([S])[nH]c12 + hydrogen atom ([H]); 308

**CSC(N)(C#N)Cc1ccc(C#N)cc1**

- C-C: CSC(N)(C#N)Cc1cc[c]cc1 + [C]#N; 558
- C-H: CSC(N)(C#N)Cc1c[c]c(C#N)cc1 + hydrogen atom ([H]); 479
- C-H: CSC(N)(C#N)Cc1[c]cc(C#N)cc1 + hydrogen atom ([H]); 473
- C-C: CS[C](N)Cc1ccc(C#N)cc1 + [C]#N; 442
- C-C: [CH2]C(N)(C#N)SC + N#Cc1cc[c]cc1; 435
- N-H: CSC([NH])(C#N)Cc1ccc(C#N)cc1 + hydrogen atom ([H]); 425
- C-H: [CH2]SC(N)(C#N)Cc1ccc(C#N)cc1 + hydrogen atom ([H]); 397
- C-H: CSC(N)(C#N)[CH]c1ccc(C#N)cc1 + hydrogen atom ([H]); 378
- C-S: methyl radical ([CH3]) + N#Cc1ccc(CC(N)([S])C#N)cc1; 315
- C-N: CS[C](C#N)Cc1ccc(C#N)cc1 + amino radical ([NH2]); 296
- C-C: CS[C](N)C#N + [CH2]c1ccc(C#N)cc1; 247
- C-S: C[S] + N#C[C](N)Cc1ccc(C#N)cc1; 234

**CC(=O)OC1CC(C(F)(F)F)CO1**

- C-F: CC(=O)OC1CC([C](F)F)CO1 + fluorine atom ([F]); 534
- C-H: CC(=O)OC1[CH]C(C(F)(F)F)CO1 + hydrogen atom ([H]); 420
- C-H: CC(=O)OC1C[C](C(F)(F)F)CO1 + hydrogen atom ([H]); 418
- C-H: CC(=O)O[C]1CC(C(F)(F)F)CO1 + hydrogen atom ([H]); 417
- C-H: [CH2]C(=O)OC1CC(C(F)(F)F)CO1 + hydrogen atom ([H]); 413
- C-O: acetyl radical (C[C]=O) + [O]C1CC(C(F)(F)F)CO1; 413
- C-C: CC(=O)OC1C[CH]CO1 + F[C](F)F; 412
- C-H: CC(=O)OC1CC(C(F)(F)F)[CH]O1 + hydrogen atom ([H]); 402
- C-C: methyl radical ([CH3]) + O=[C]OC1CC(C(F)(F)F)CO1; 393
- C-O: CC([O])=O + FC(F)(F)C1C[CH]OC1; 379

**N#Cc1ccc(C2C=CC2)cc1**

- C-C: [C]#N + [c]1ccc(C2C=CC2)cc1; 563
- C-H: N#Cc1[c]cc(C2C=CC2)cc1 + hydrogen atom ([H]); 478
- C-H: N#Cc1c[c]c(C2C=CC2)cc1 + hydrogen atom ([H]); 474
- C-H: N#Cc1ccc(C2C=[C]C2)cc1 + hydrogen atom ([H]); 469
- C-H: N#Cc1ccc(C2[C]=CC2)cc1 + hydrogen atom ([H]); 468
- C-C: N#Cc1cc[c]cc1 + [CH]1C=CC1; 399
- C-H: N#Cc1ccc(C2[CH]C=C2)cc1 + hydrogen atom ([H]); 380
- C-H: N#Cc1ccc([C]2C=CC2)cc1 + hydrogen atom ([H]); 336